Relaxed molecules, calculated positions (Å). Atoms in the order of the SMILES, hydrogens last

C#CCC/C(=N/O)C1CC1

{"atoms": ["C", "C", "C", "C", "C", "N", "O", "C", "C", "C", "H", "H", "H", "H", "H", "H", "H", "H", "H", "H", "H"],
 "positions": [[-0.99, 4.12, 0.38], [-0.26, 3.16, 0.43], [0.6, 1.98, 0.49], [-0.2, 0.71, 0.24], [0.63, -0.55, 0.27], [1.83, -0.42, 0.67], [2.53, -1.65, 0.66], [0.03, -1.83, -0.16], [-0.66, -1.91, -1.51], [-1.47, -1.99, -0.26], [-1.62, 4.97, 0.34], [1.4, 2.07, -0.25], [1.09, 1.93, 1.46], [-0.71, 0.79, -0.72], [-0.99, 0.63, 0.99], [3.39, -1.39, 0.99], [0.58, -2.7, 0.13], [-0.72, -1.01, -2.1], [-0.5, -2.82, -2.08], [-2.09, -1.14, -0.01], [-1.88, -2.94, 0.03]]}

NC[C@@H](CF)[C@H]1CO1

{"atoms": ["N", "C", "C", "C", "F", "C", "C", "O", "H", "H", "H", "H", "H", "H", "H", "H", "H", "H"],
 "positions": [[-1.45, -1.84, -0.61], [-1.06, -0.43, -0.63], [0.15, -0.18, 0.26], [1.32, -1.07, -0.1], [1.62, -0.92, -1.46], [0.56, 1.26, 0.21], [0.06, 2.23, 1.18], [1.39, 1.71, 1.28], [-0.86, -2.37, -1.24], [-2.39, -1.94, -0.96], [-1.9, 0.16, -0.24], [-0.84, -0.05, -1.64], [-0.12, -0.43, 1.29], [1.08, -2.12, 0.06], [2.2, -0.8, 0.47], [0.87, 1.64, -0.76], [-0.01, 3.28, 0.93], [-0.62, 1.88, 1.96]]}

C=C(/C=C\c1ccc(F)cc1)NC(C)=O

{"atoms": ["C", "C", "C", "C", "C", "C", "C", "C", "F", "C", "C", "N", "C", "C", "O", "H", "H", "H", "H", "H", "H", "H", "H", "H", "H", "H", "H"],
 "positions": [[-0.11, -3.45, 0.07], [0.35, -2.21, -0.15], [0.7, -1.79, -1.52], [0.66, -0.55, -2.06], [0.1, 0.68, -1.48], [0.73, 1.9, -1.71], [0.22, 3.09, -1.2], [-0.95, 3.04, -0.46], [-1.45, 4.17, 0.04], [-1.62, 1.85, -0.22], [-1.09, 0.67, -0.74], [0.56, -1.25, 0.84], [0.08, -1.25, 2.13], [0.37, 0.02, 2.89], [-0.55, -2.17, 2.61], [-0.22, -4.11, -0.77], [-0.38, -3.79, 1.06], [1.06, -2.59, -2.15], [1.05, -0.45, -3.06], [1.64, 1.93, -2.3], [0.71, 4.04, -1.36], [-2.54, 1.86, 0.34], [-1.61, -0.26, -0.58], [1.02, -0.41, 0.55], [-0.44, 0.73, 2.7], [0.4, -0.2, 3.95], [1.31, 0.49, 2.58]]}

O=C(OO)[C@@H]1CCC[C@H]1c1ccccc1

{"atoms": ["O", "C", "O", "O", "C", "C", "C", "C", "C", "C", "C", "C", "C", "C", "C", "H", "H", "H", "H", "H", "H", "H", "H", "H", "H", "H", "H", "H", "H"],
 "positions": [[0.36, -2.02, -2.04], [0.3, -0.82, -2.0], [-0.44, -0.11, -2.88], [-1.11, -1.0, -3.8], [1.0, 0.08, -1.04], [2.53, -0.05, -1.1], [3.03, 0.14, 0.35], [1.77, 0.44, 1.18], [0.65, -0.28, 0.42], [-0.75, 0.05, 0.83], [-1.21, 1.37, 0.87], [-2.51, 1.66, 1.24], [-3.39, 0.64, 1.57], [-2.96, -0.68, 1.51], [-1.65, -0.97, 1.15], [-0.79, -1.86, -3.46], [0.69, 1.11, -1.23], [2.96, 0.67, -1.79], [2.79, -1.05, -1.47], [3.76, 0.94, 0.43], [3.5, -0.77, 0.71], [1.57, 1.51, 1.2], [1.85, 0.1, 2.21], [0.8, -1.36, 0.52], [-0.53, 2.18, 0.62], [-2.84, 2.69, 1.28], [-4.41, 0.86, 1.85], [-3.64, -1.49, 1.76], [-1.31, -2.0, 1.1]]}

N#Cc1ccc(C[SiH2]S)cc1

{"atoms": ["N", "C", "C", "C", "C", "C", "C", "Si", "S", "C", "C", "H", "H", "H", "H", "H", "H", "H", "H", "H"],
 "positions": [[-0.71, -4.6, 1.68], [-0.53, -3.48, 1.42], [-0.31, -2.11, 1.09], [0.96, -1.67, 0.74], [1.17, -0.33, 0.41], [0.11, 0.58, 0.44], [0.32, 2.01, 0.03], [-0.02, 2.25, -1.8], [1.3, 1.08, -3.0], [-1.16, 0.12, 0.79], [-1.38, -1.21, 1.12], [1.79, -2.37, 0.72], [2.16, 0.01, 0.14], [-0.35, 2.67, 0.59], [1.35, 2.32, 0.24], [-1.42, 1.89, -2.06], [0.24, 3.64, -2.2], [0.84, -0.09, -2.54], [-1.99, 0.82, 0.81], [-2.36, -1.55, 1.39]]}

C#CC[C@@H]1COC(=O)[C@@H]1[C@@H]1CO1

{"atoms": ["C", "C", "C", "C", "C", "O", "C", "O", "C", "C", "C", "O", "H", "H", "H", "H", "H", "H", "H", "H", "H", "H"],
 "positions": [[3.12, -1.5, -2.01], [2.1, -0.91, -1.78], [0.86, -0.2, -1.45], [0.88, 0.29, 0.0], [0.94, -0.85, 1.01], [0.39, -0.31, 2.22], [-0.41, 0.74, 1.95], [-1.04, 1.31, 2.79], [-0.36, 1.06, 0.46], [-1.63, 0.65, -0.24], [-2.9, 0.41, 0.45], [-2.08, -0.69, 0.03], [4.03, -2.01, -2.23], [0.01, -0.86, -1.6], [0.74, 0.65, -2.13], [1.76, 0.93, 0.14], [0.33, -1.69, 0.7], [1.95, -1.18, 1.23], [-0.25, 2.14, 0.35], [-1.67, 0.92, -1.28], [-3.82, 0.53, -0.11], [-2.96, 0.56, 1.52]]}